**Computed deprotonation enthalpies (isolated molecules, 298.15 K, from a machine-learned potential, ±0.5 kcal/mol)**

**CC#CS(C)=O**

ion formed: atom | deprotonation enthalpy (kcal/mol)
- [CH2-]S(=O)C#CC: C | 372.0

**CC(=O)Oc1cnc(O)cn1**

- CC(=O)Oc1cnc([O-])cn1: O | 334.6
- [CH2-]C(=O)Oc1cnc(O)cn1: C | 356.7

**COc1ccc2ccc(NC(C)=O)cc2n1**

- COc1ccc2ccc([N-]C(C)=O)cc2n1: N | 344.5
- [CH2-]C(=O)Nc1ccc2ccc(OC)nc2c1: C | 362.5

**COc1ccc(-c2cc([N+](=O)[O-])n[nH]2)cc1**

- COc1ccc(-c2cc([N+](=O)[O-])n[n-]2)cc1: N | 328.6

**C#CC=CCN(C)C**

- [C-]#CC=CCN(C)C: C | 371.6